Computed conformers (isolated molecules, atoms numbered as in the SMILES, hydrogens last, ±0.4 kJ/mol):

O=C(O)CCC(=O)Br:

conformer: shape, relative energy (kJ/mol)
- 1: O1-C2-O3-H9 1°; O1-C2-C4-C5 -12°; C2-C4-C5-C6 -69°; C4-C5-C6-O7 -5°, 0.0
- 2: O1-C2-O3-H9 0°; O1-C2-C4-C5 0°; C2-C4-C5-C6 -179°; C4-C5-C6-O7 0°, 2.6
- 3: O1-C2-O3-H9 1°; O1-C2-C4-C5 3°; C2-C4-C5-C6 -57°; C4-C5-C6-O7 140°, 4.8

O=C[C@H]1CO[C@H](C(=O)O)C1:

- 1: O1-C2-C3-C4 -115°; O5-C6-C7-O8 -173°; C6-C7-O9-H16 0°; hydrogen bond O9-H···O5 1.93 Å, 0.0
- 2: O1-C2-C3-C4 -122°; O5-C6-C7-O8 -24°; C6-C7-O9-H16 177°, 0.5
- 3: O1-C2-C3-C4 -115°; O5-C6-C7-O8 143°; C6-C7-O9-H16 -178°, 2.9
- 4: O1-C2-C3-C4 -98°; O5-C6-C7-O8 -175°; C6-C7-O9-H16 -1°; hydrogen bond O9-H···O5 1.90 Å, 4.0
- 5: O1-C2-C3-C4 125°; O5-C6-C7-O8 -163°; C6-C7-O9-H16 -3°; hydrogen bond O9-H···O5 1.98 Å, 5.8

C#CC/C=N\OC(C)=O:

- 1: C2-C3-C4-N5 179°; C4-N5-O6-C7 179°; N5-O6-C7-C8 -1°, 0.0
- 2: C2-C3-C4-N5 179°; C4-N5-O6-C7 -177°; N5-O6-C7-C8 -177°, 3.4
- 3: C2-C3-C4-N5 -110°; C4-N5-O6-C7 179°; N5-O6-C7-C8 -179°, 7.8

N[C@H](Cl)C(=O)NCCl:

- 1: H9-N1-C2-Cl3 -52°; N1-C2-C4-O5 24°; C2-C4-N6-C7 179°; C4-N6-C7-Cl8 -95°, 0.0
- 2: H9-N1-C2-Cl3 -55°; N1-C2-C4-O5 22°; C2-C4-N6-C7 6°; C4-N6-C7-Cl8 80°, 4.0
- 3: H9-N1-C2-Cl3 -172°; N1-C2-C4-O5 -152°; C2-C4-N6-C7 169°; C4-N6-C7-Cl8 -89°, 13.0
- 4: H9-N1-C2-Cl3 -69°; N1-C2-C4-O5 165°; C2-C4-N6-C7 -174°; C4-N6-C7-Cl8 174°, 15.8

C/C=C\OCC=O:

- 1: C2-C3-O4-C5 160°; C3-O4-C5-C6 -74°; O4-C5-C6-O7 170°, 0.0
- 2: C2-C3-O4-C5 177°; C3-O4-C5-C6 177°; O4-C5-C6-O7 179°, 0.5
- 3: C2-C3-O4-C5 -173°; C3-O4-C5-C6 -72°; O4-C5-C6-O7 5°, 2.8
- 4: C2-C3-O4-C5 -161°; C3-O4-C5-C6 -180°; O4-C5-C6-O7 0°, 7.1